Electron affinities of radicals (computed, isolated molecules, 298.15 K, ±0.02 eV):

{"radical": "N#CN1CCOC([O])C1", "anion": "N#CN1CCOC([O-])C1", "electron_affinity_ev": 2.958}
{"radical": "[NH]C(=O)C1CN(C(=O)O)CCO1", "anion": "[NH-]C(=O)C1CN(C(=O)O)CCO1", "electron_affinity_ev": 3.228}
{"radical": "NC(=O)[C]1CN(C(=O)O)CCO1", "anion": "NC(=O)[C-]1CN(C(=O)O)CCO1", "electron_affinity_ev": 1.550}
{"radical": "NC(=O)C1CN(C([O])=O)CCO1", "anion": "NC(=O)C1CN(C(=O)[O-])CCO1", "electron_affinity_ev": 3.629}
{"radical": "[NH]C(=O)C1CN(C2CC2)CCO1", "anion": "[NH-]C(=O)C1CN(C2CC2)CCO1", "electron_affinity_ev": 2.952}